**Enthalpies of isomers (calculated, isolated molecules, 298.15 K, ±1.4 kJ/mol)**

**C15H21N3O2S**

{"isomer": "CC(=O)[C@H]1NCCC[C@@H]1C(=O)C[C@H]1[C@@H](C#N)C[C@]2(N)S[C@H]12", "relative_enthalpy_kj_per_mol": 0}
{"isomer": "CC(=O)[C@H]1NCCC[C@@H]1C(=O)C[C@H]1[C@H](C#N)C[C@]2(N)S[C@H]12", "relative_enthalpy_kj_per_mol": 8}
{"isomer": "CC(=O)[C@H]1NCCC[C@H]1C(=O)C[C@H]1[C@@H]2S[C@]2(N)C[C@H]1C#N", "relative_enthalpy_kj_per_mol": 11}

**C7H7NO2**

{"isomer": "N#CC[C@H](O)c1ccco1", "relative_enthalpy_kj_per_mol": 0}
{"isomer": "N#C[C@H](O)Cc1ccco1", "relative_enthalpy_kj_per_mol": 8}
{"isomer": "CC(=O)CC(=C=O)CC#N", "relative_enthalpy_kj_per_mol": 20}
{"isomer": "NCC(=C=O)c1ccco1", "relative_enthalpy_kj_per_mol": 59}

**C17H33N2O3P**

{"isomer": "CCOC[P@](C)[C@]1(C)C[C@@H]2CCN[C@@](N)(C(C)(C)C)[C@]2(C=O)O1", "relative_enthalpy_kj_per_mol": 0}
{"isomer": "CCOC[P@](C)[C@@]1(C)C[C@@H]2CCN[C@](N)(C(C)(C)C)[C@]2(C=O)O1", "relative_enthalpy_kj_per_mol": 1}
{"isomer": "CCOC[P@](C)[C@@]1(C)C[C@H]2CCN[C@](N)(C(C)(C)C)[C@@]2(C=O)O1", "relative_enthalpy_kj_per_mol": 9}
{"isomer": "CCOC[P@](C)[C@]1(C)C[C@@H]2CCN[C@](N)(C(C)(C)C)[C@@]2(C=O)O1", "relative_enthalpy_kj_per_mol": 10}